## Computed conformers (gas phase, atoms numbered as in the SMILES, hydrogens last, machine-learned potential, ±0.4 kJ/mol)

### C=Cc1ncc(CO)cn1

conformer: shape, energy above the lowest (kJ/mol)
1: C1-C2-C3-N4 0°; C5-C6-C7-O8 127°; C6-C7-O8-H17 -59°, 0.0
2: C1-C2-C3-N4 -180°; C5-C6-C7-O8 19°; C6-C7-O8-H17 -176°, 2.9

18
C=Cc1ncc(CO)cn1 conformer 1, 0.0 kJ/mol
C 1.7498 2.3762 2.2479
C 0.6593 1.6072 2.2363
C 0.2444 0.8031 1.0796
N 1.0020 0.8310 -0.0235
C 0.5874 0.0858 -1.0442
C -0.5655 -0.6875 -1.0019
C -1.0186 -1.5280 -2.1597
O -1.2466 -2.8803 -1.7958
C -1.2716 -0.6429 0.1963
N -0.8831 0.0907 1.2353
H 2.3884 2.4382 1.3789
H 2.0121 2.9497 3.1241
H 0.0084 1.5342 3.0961
H 1.2038 0.1055 -1.9367
H -1.9742 -1.1698 -2.5389
H -0.2910 -1.4520 -2.9725
H -0.4282 -3.2364 -1.4434
H -2.1767 -1.2248 0.3222

18
C=Cc1ncc(CO)cn1 conformer 2, 2.9 kJ/mol
C 0.4933 1.4061 3.4686
C 1.0221 0.4864 2.6589
C 0.5288 0.2193 1.3010
N 1.1683 -0.7375 0.6192
C 0.7345 -0.9880 -0.6180
C -0.3266 -0.3003 -1.1889
C -0.8082 -0.5546 -2.5853
O -0.3294 -1.8187 -3.0082
C -0.9224 0.6647 -0.3827
N -0.5110 0.9363 0.8488
H -0.3445 2.0060 3.1443
H 0.8918 1.5667 4.4590
H 1.8600 -0.1239 2.9652
H 1.2435 -1.7668 -1.1678
H -1.9015 -0.5224 -2.6011
H -0.4416 0.2357 -3.2479
H -0.5880 -1.9488 -3.9212
H -1.7688 1.2398 -0.7440

### C=Cc1ncc(NC(C)=O)cn1

1: C1-C2-C3-N4 -180°; C5-C6-N7-C8 178°; C6-N7-C8-C9 -178°, 0.0
2: C1-C2-C3-N4 0°; C5-C6-N7-C8 179°; C6-N7-C8-C9 0°, 16.4
3: C1-C2-C3-N4 0°; C5-C6-N7-C8 -1°; C6-N7-C8-C9 1°, 16.8

### C=Cc1ncc(OC(C)=O)cn1

1: C1-C2-C3-N4 -2°; C5-C6-O7-C8 56°; C6-O7-C8-C9 178°, 0.0
2: C1-C2-C3-N4 -179°; C5-C6-O7-C8 93°; C6-O7-C8-C9 -1°, 19.9

### CC(=O)Nc1cnc(Br)nc1

1: C1-C2-N4-C5 178°; C2-N4-C5-C6 1°, 0.0
2: C1-C2-N4-C5 3°; C2-N4-C5-C6 131°, 13.5

17
CC(=O)Nc1cnc(Br)nc1 conformer 1, 0.0 kJ/mol
C 0.5759 1.0961 -2.9023
C 0.7483 0.9292 -1.4136
O 1.6356 1.4699 -0.7888
N -0.1703 0.0873 -0.8314
C -0.2399 -0.2912 0.5121
C 0.6176 0.1488 1.5226
N 0.4664 -0.2647 2.7843
C -0.5259 -1.1026 3.0205
Br -0.7322 -1.6703 4.8066
N -1.3987 -1.5931 2.1513
C -1.2426 -1.1780 0.8994
H 0.9621 2.0697 -3.1849
H -0.4617 1.0056 -3.2173
H 1.1617 0.3321 -3.4120
H -0.8732 -0.3031 -1.4346
H 1.4233 0.8328 1.3163
H -1.9463 -1.5684 0.1717

17
CC(=O)Nc1cnc(Br)nc1 conformer 2, 13.5 kJ/mol
C 0.6431 -2.2444 -0.4277
C 0.9047 -1.7380 0.9656
O 1.3775 -2.4382 1.8349
N 0.5840 -0.4246 1.2531
C -0.0236 0.5343 0.4316
C -1.0991 1.2877 0.8947
N -1.6845 2.2301 0.1591
C -1.1880 2.3944 -1.0583
Br -2.0292 3.6981 -2.1246
N -0.1677 1.7573 -1.6125
C 0.4234 0.8371 -0.8513
H 0.5267 -3.3210 -0.3639
H -0.2399 -1.7983 -0.8794
H 1.5011 -2.0311 -1.0639
H 0.6895 -0.2045 2.2312
H -1.4971 1.1284 1.8898
H 1.2793 0.3327 -1.2785

### CC(=O)Nc1cnc(C(C)(C)C)nc1

1: C1-C2-N4-C5 177°; C2-N4-C5-C6 1°; N7-C8-C9-C10 -153°, 0.0
2: C1-C2-N4-C5 4°; C2-N4-C5-C6 -59°; N7-C8-C9-C10 58°, 9.7

### CC(=O)Nc1cnc(C(C)=O)nc1

1: C1-C2-N4-C5 178°; C2-N4-C5-C6 1°; N7-C8-C9-C10 0°, 0.0
2: C1-C2-N4-C5 -178°; C2-N4-C5-C6 -180°; N7-C8-C9-C10 -1°, 2.6
3: C1-C2-N4-C5 4°; C2-N4-C5-C6 139°; N7-C8-C9-C10 -179°, 15.1
4: C1-C2-N4-C5 1°; C2-N4-C5-C6 0°; N7-C8-C9-C10 -180°, 18.3